Computed heats of reaction (isolated molecules, 298.15 K, machine-learned potential, ±0.03 eV)

reaction: reaction enthalpy (eV) | Gibbs energy of reaction (eV)
CC(C)CC(=O)CN + methanol (CO) = COC(O)(CN)CC(C)C: -0.286 | 0.351
CC(C)CC(=O)CN + methane (C) = CC(=O)CC(C)C + methylamine (CN): 0.208 | 0.128
CC(C)CC(=O)CN + chlorine (ClCl) = CC(C)CC(=O)C(N)Cl + hydrogen chloride (Cl): -1.458 | -1.398
CC(C)CC(=O)CN + chlorine (ClCl) = CC(C)(Cl)CC(=O)CN + hydrogen chloride (Cl): -1.402 | -1.344
CC(C)CC(=O)COO + methane (C) = CC(=O)COO + isobutane (CC(C)C): 0.118 | 0.031
CC(C)CC(=O)COO = CC(C)CC(=O)C=O + water (O): -2.325 | -2.827
CC(C)CC(=O)COO + methane (C) = CCC(C)C + O=CCOO: 0.494 | 0.402
CC(C)CC(=O)COO + hydrogen cyanide (C#N) = CC(C)CC(O)(C#N)COO: -0.414 | 0.084
CC(C)CC(=O)CS + methylamine (CN) = CN=C(CS)CC(C)C + water (O): 0.038 | 0.081
CC(C)CC(=O)CS + chlorine (ClCl) = CC(CCl)CC(=O)CS + hydrogen chloride (Cl): -1.261 | -1.230
CC(C)CC(=O)CS + chlorine (ClCl) = CC(C)CC(=O)C(S)Cl + hydrogen chloride (Cl): -1.145 | -1.104
CC(C)CC(=O)CS + hydroxylamine (NO) = CC(C)CC(CS)=NO + water (O): -0.472 | -0.398